Molecules relaxed and distorted, calculated positions (Å). Atoms in the order of the SMILES, hydrogens last

COCCC(=O)/C=C\CCl

127.8 kJ/mol higher:
{"atoms": ["C", "O", "C", "C", "C", "O", "C", "C", "C", "Cl", "H", "H", "H", "H", "H", "H", "H", "H", "H", "H", "H"],
 "positions": [[0.696, -0.625, -4.002], [0.138, 0.199, -3.005], [0.471, -0.262, -1.714], [-0.182, 0.665, -0.718], [0.078, 0.265, 0.712], [0.898, -0.895, 1.051], [-0.552, 1.124, 1.742], [-0.743, 0.77, 3.021], [-0.357, -0.531, 3.64], [-1.592, -1.01, 4.845], [0.389, -0.225, -4.963], [0.338, -1.654, -3.908], [1.789, -0.63, -3.945], [1.557, -0.272, -1.575], [0.117, -1.289, -1.569], [-1.262, 0.696, -0.883], [0.173, 1.688, -0.865], [-0.907, 2.092, 1.414], [-1.227, 1.475, 3.685], [-0.27, -1.328, 2.915], [0.584, -0.443, 4.178]]}

Relaxed:
{"atoms": ["C", "O", "C", "C", "C", "O", "C", "C", "C", "Cl", "H", "H", "H", "H", "H", "H", "H", "H", "H", "H", "H"],
 "positions": [[0.696, -0.625, -4.002], [0.138, 0.199, -3.005], [0.471, -0.262, -1.714], [-0.182, 0.665, -0.718], [0.078, 0.265, 0.712], [0.762, -0.702, 0.995], [-0.552, 1.124, 1.742], [-0.743, 0.77, 3.021], [-0.357, -0.531, 3.64], [-1.592, -1.01, 4.845], [0.389, -0.225, -4.963], [0.338, -1.654, -3.908], [1.789, -0.63, -3.945], [1.557, -0.272, -1.575], [0.117, -1.289, -1.569], [-1.262, 0.696, -0.883], [0.173, 1.688, -0.865], [-0.907, 2.092, 1.414], [-1.227, 1.475, 3.685], [-0.27, -1.328, 2.915], [0.584, -0.443, 4.178]]}

CC(=O)O[C@@H]1C=C[C@@H](C(F)(F)F)C=C1

Relaxed:
{"atoms": ["C", "C", "O", "O", "C", "C", "C", "C", "C", "F", "F", "F", "C", "C", "H", "H", "H", "H", "H", "H", "H", "H", "H"],
 "positions": [[-3.697, 0.088, 1.816], [-2.289, 0.584, 1.682], [-1.872, 1.634, 2.098], [-1.529, -0.306, 1.011], [-0.143, 0.078, 0.812], [-0.039, 1.051, -0.317], [0.719, 0.845, -1.391], [1.538, -0.393, -1.592], [3.006, -0.041, -1.759], [3.186, 0.82, -2.768], [3.524, 0.514, -0.663], [3.734, -1.131, -2.037], [1.366, -1.403, -0.497], [0.604, -1.19, 0.573], [-4.257, 0.764, 2.451], [-3.7, -0.917, 2.23], [-4.154, 0.041, 0.829], [0.19, 0.554, 1.736], [-0.612, 1.963, -0.216], [0.764, 1.592, -2.172], [1.265, -0.852, -2.548], [1.895, -2.339, -0.607], [0.502, -1.956, 1.329]]}

147.6 kJ/mol higher:
{"atoms": ["C", "C", "O", "O", "C", "C", "C", "C", "C", "F", "F", "F", "C", "C", "H", "H", "H", "H", "H", "H", "H", "H", "H"],
 "positions": [[-3.723, 0.12, 1.807], [-2.324, 0.568, 1.76], [-1.954, 1.64, 2.052], [-1.561, -0.255, 0.976], [-0.173, 0.09, 0.751], [-0.118, 1.07, -0.293], [0.758, 0.906, -1.418], [1.537, -0.415, -1.614], [2.982, -0.012, -1.737], [3.191, 0.832, -2.792], [3.455, 0.525, -0.601], [3.763, -1.133, -1.986], [1.354, -1.278, -0.499], [0.602, -1.181, 0.582], [-4.259, 0.743, 2.449], [-3.677, -0.937, 2.262], [-4.119, 0.058, 0.848], [0.15, 0.59, 1.751], [-0.555, 1.993, -0.199], [0.768, 1.579, -2.159], [1.244, -0.878, -2.559], [1.874, -2.319, -0.574], [0.487, -2.012, 1.245]]}

C=COCC(=O)O

Relaxed:
{"atoms": ["C", "C", "O", "C", "C", "O", "O", "H", "H", "H", "H", "H", "H"],
 "positions": [[1.947, 0.853, 0.608], [0.677, 1.206, 0.796], [-0.428, 0.556, 0.338], [-0.199, -0.623, -0.408], [-1.531, -1.215, -0.826], [-1.588, -2.222, -1.47], [-2.619, -0.545, -0.432], [2.247, -0.018, 0.049], [2.716, 1.473, 1.035], [0.391, 2.082, 1.357], [0.379, -0.41, -1.308], [0.336, -1.364, 0.187], [-2.327, 0.226, 0.072]]}

655.6 kJ/mol higher:
{"atoms": ["C", "C", "O", "C", "C", "O", "O", "H", "H", "H", "H", "H", "H"],
 "positions": [[1.934, 0.89, 0.577], [0.783, 1.356, 0.678], [-0.402, 0.434, 0.347], [-0.204, -0.419, -0.449], [-1.612, -1.087, -0.725], [-1.515, -2.104, -1.374], [-2.607, -0.609, -0.574], [2.099, -0.028, -0.054], [2.73, 1.418, 1.159], [0.335, 2.034, 1.495], [0.357, -0.398, -1.175], [0.44, -1.274, 0.324], [-2.191, 0.288, 0.081]]}

C=CC/C=C/N[C@H](C=C)S(C)(=O)=O

Relaxed:
{"atoms": ["C", "C", "C", "C", "C", "N", "C", "C", "C", "S", "C", "O", "O", "H", "H", "H", "H", "H", "H", "H", "H", "H", "H", "H", "H", "H", "H", "H"],
 "positions": [[-3.602, -0.177, -0.962], [-3.201, -0.191, -2.233], [-1.77, -0.146, -2.695], [-0.76, -0.239, -1.595], [0.079, 0.76, -1.306], [1.025, 0.801, -0.268], [1.357, -0.441, 0.383], [0.366, -0.906, 1.41], [-0.663, -0.173, 1.827], [2.977, -0.246, 1.161], [2.691, 0.816, 2.541], [3.802, 0.468, 0.224], [3.372, -1.536, 1.64], [-4.651, -0.209, -0.71], [-2.89, -0.131, -0.148], [-3.946, -0.236, -3.02], [-1.61, 0.772, -3.267], [-1.618, -0.966, -3.405], [-0.753, -1.148, -1.007], [0.05, 1.677, -1.881], [1.866, 1.283, -0.557], [1.555, -1.253, -0.332], [0.549, -1.896, 1.809], [-1.344, -0.554, 2.573], [-0.846, 0.81, 1.419], [3.68, 1.065, 2.918], [2.175, 1.707, 2.194], [2.11, 0.288, 3.288]]}

197.7 kJ/mol higher:
{"atoms": ["C", "C", "C", "C", "C", "N", "C", "C", "C", "S", "C", "O", "O", "H", "H", "H", "H", "H", "H", "H", "H", "H", "H", "H", "H", "H", "H", "H"],
 "positions": [[-3.641, -0.178, -0.961], [-3.264, -0.202, -2.265], [-1.788, -0.161, -2.735], [-0.803, -0.237, -1.543], [0.168, 0.748, -1.276], [0.94, 0.765, -0.218], [1.345, -0.464, 0.395], [0.303, -0.91, 1.365], [-0.687, -0.131, 1.803], [2.904, -0.232, 1.12], [2.722, 0.839, 2.579], [3.759, 0.502, 0.174], [3.306, -1.533, 1.663], [-4.704, -0.193, -0.768], [-2.945, -0.086, -0.228], [-3.984, -0.265, -3.015], [-1.589, 0.833, -3.306], [-1.619, -0.978, -3.362], [-0.783, -1.125, -1.028], [0.033, 1.693, -1.901], [1.872, 1.308, -0.547], [1.598, -1.313, -0.357], [0.54, -1.874, 1.851], [-1.345, -0.512, 2.586], [-0.875, 0.707, 1.43], [3.666, 1.053, 2.937], [2.211, 1.707, 2.229], [2.163, 0.276, 3.328]]}

CC(=O)NC(=O)CC(=O)C=O

389.5 kJ/mol higher:
{"atoms": ["C", "C", "O", "N", "C", "O", "C", "C", "O", "C", "O", "H", "H", "H", "H", "H", "H", "H"],
 "positions": [[-0.18, 1.622, -2.323], [0.163, 0.625, -1.028], [-0.258, -0.553, -1.181], [0.804, 1.185, 0.019], [1.06, 0.676, 1.116], [1.647, 1.304, 1.932], [0.658, -0.77, 1.412], [-0.903, -1.137, 1.18], [-1.474, -0.236, 1.553], [-1.382, -2.397, 0.912], [-0.556, -3.468, 0.749], [-0.275, 1.059, -3.32], [0.684, 2.359, -2.344], [-1.041, 2.208, -2.058], [0.949, 2.244, -0.07], [1.268, -1.492, 0.55], [1.12, -1.106, 2.327], [-2.399, -2.489, 0.599]]}

Relaxed:
{"atoms": ["C", "C", "O", "N", "C", "O", "C", "C", "O", "C", "O", "H", "H", "H", "H", "H", "H", "H"],
 "positions": [[-0.126, 1.676, -2.251], [0.104, 0.692, -1.137], [-0.281, -0.458, -1.193], [0.759, 1.216, -0.041], [1.083, 0.599, 1.173], [1.659, 1.244, 2.015], [0.706, -0.845, 1.346], [-0.787, -1.042, 1.245], [-1.599, -0.211, 1.578], [-1.275, -2.397, 0.758], [-0.542, -3.345, 0.646], [-0.206, 1.131, -3.185], [0.665, 2.418, -2.317], [-1.069, 2.19, -2.066], [1.031, 2.186, -0.07], [1.199, -1.473, 0.607], [1.037, -1.144, 2.34], [-2.357, -2.436, 0.556]]}

N#C[C@H](O)/C=C\c1ccc(F)cc1

Relaxed:
{"atoms": ["N", "C", "C", "O", "C", "C", "C", "C", "C", "C", "F", "C", "C", "H", "H", "H", "H", "H", "H", "H", "H"],
 "positions": [[2.254, -4.109, 0.712], [1.807, -3.046, 0.804], [1.213, -1.701, 0.952], [1.789, -1.026, 2.06], [-0.285, -1.816, 1.024], [-1.142, -0.924, 0.511], [-0.825, 0.328, -0.19], [0.25, 1.147, 0.172], [0.517, 2.319, -0.526], [-0.306, 2.666, -1.581], [-0.053, 3.797, -2.255], [-1.393, 1.896, -1.955], [-1.65, 0.732, -1.245], [1.499, -1.115, 0.079], [1.506, -1.469, 2.865], [-0.677, -2.7, 1.51], [-2.198, -1.157, 0.588], [0.865, 0.886, 1.023], [1.339, 2.963, -0.253], [-2.016, 2.21, -2.779], [-2.496, 0.118, -1.522]]}

28.6 kJ/mol higher:
{"atoms": ["N", "C", "C", "O", "C", "C", "C", "C", "C", "C", "F", "C", "C", "H", "H", "H", "H", "H", "H", "H", "H"],
 "positions": [[2.259, -4.104, 0.706], [1.806, -3.057, 0.815], [1.214, -1.687, 0.953], [1.793, -1.004, 2.062], [-0.281, -1.837, 1.016], [-1.152, -0.918, 0.52], [-0.827, 0.351, -0.203], [0.24, 1.148, 0.198], [0.505, 2.348, -0.515], [-0.32, 2.637, -1.616], [-0.052, 3.783, -2.258], [-1.33, 1.882, -1.98], [-1.645, 0.706, -1.275], [1.534, -1.092, 0.113], [1.517, -1.452, 2.855], [-0.641, -2.682, 1.565], [-2.21, -1.157, 0.585], [0.838, 0.883, 1.037], [1.351, 2.967, -0.271], [-2.002, 2.193, -2.796], [-2.513, 0.136, -1.553]]}

C=C(/C=C/OC)C(C)=O

Relaxed:
{"atoms": ["C", "C", "C", "C", "O", "C", "C", "C", "O", "H", "H", "H", "H", "H", "H", "H", "H", "H", "H"],
 "positions": [[1.795, 0.857, 0.249], [0.498, 0.648, -0.035], [-0.224, -0.59, 0.273], [0.382, -1.784, 0.244], [-0.168, -2.985, 0.513], [-1.532, -2.967, 0.897], [-0.32, 1.725, -0.678], [0.352, 3.002, -1.117], [-1.516, 1.569, -0.833], [2.377, 0.119, 0.782], [2.297, 1.769, -0.037], [-1.283, -0.494, 0.455], [1.422, -1.895, -0.031], [-1.804, -3.998, 1.094], [-2.154, -2.564, 0.098], [-1.668, -2.366, 1.798], [1.157, 2.794, -1.82], [0.782, 3.523, -0.263], [-0.393, 3.636, -1.59]]}

488.1 kJ/mol higher:
{"atoms": ["C", "C", "C", "C", "O", "C", "C", "C", "O", "H", "H", "H", "H", "H", "H", "H", "H", "H", "H"],
 "positions": [[1.894, 0.98, 0.177], [0.562, 0.76, -0.026], [-0.284, -0.548, 0.201], [0.492, -1.779, 0.245], [-0.202, -3.011, 0.56], [-1.645, -2.969, 1.056], [-0.296, 1.682, -0.581], [0.32, 2.926, -1.055], [-1.367, 1.47, -0.931], [2.369, 0.135, 0.828], [2.26, 1.741, -0.007], [-1.177, -0.444, 0.314], [1.373, -2.025, -0.017], [-1.946, -3.934, 1.196], [-2.146, -2.626, 0.049], [-1.834, -2.253, 1.792], [1.195, 2.781, -1.748], [0.928, 3.422, -0.166], [-0.376, 3.66, -1.461]]}